Bond strengths of N#Cc1nsnc1Cl, calculated (isolated molecules, 298.15 K, machine-learned potential, ±1.9 kJ/mol):

bond	radicals formed	bond dissociation enthalpy (kJ/mol)
C-C	[C]#N + Clc1[c]nsn1	541.6
C-Cl	N#Cc1[c]nsn1 + chlorine atom, [Cl]	400.3